**Isomers of C5H13NO2S (calculated, gas phase, 298.15 K, ±0.8 kJ/mol)**

{"isomer": "CN(C)C[C@H](O)[S@](C)=O", "relative_enthalpy_kj_per_mol": 2}
{"isomer": "CN(C)C[C@H](O)[S@@](C)=O", "relative_enthalpy_kj_per_mol": 0}